## Calculated conformers of C=C(/C=C/C1CC1)C(C)C (gas phase, atoms numbered as in the SMILES, hydrogens last, ±0.1 kcal/mol)

| conformer | shape | energy above the lowest (kcal/mol) |
| --- | --- | --- |
| 1 | C1-C2-C3-C4 -175°; C3-C4-C5-C6 93°; C1-C2-C8-C9 19° | 0.00 |
| 2 | C1-C2-C3-C4 -180°; C3-C4-C5-C6 -146°; C1-C2-C8-C9 -116° | 0.60 |
| 3 | C1-C2-C3-C4 179°; C3-C4-C5-C6 -93°; C1-C2-C8-C9 -115° | 1.88 |
| 4 | C1-C2-C3-C4 39°; C3-C4-C5-C6 -94°; C1-C2-C8-C9 -125° | 1.98 |
| 5 | C1-C2-C3-C4 -38°; C3-C4-C5-C6 -42°; C1-C2-C8-C9 -113° | 2.34 |